**Calculated enthalpies of homolysis (isolated molecules, 298.15 K, ±0.03 eV)**

Sc1ccc(-c2ccccc2)cn1

bond: radicals formed, enthalpy of homolysis (eV)
S-H: [S]c1ccc(-c2ccccc2)cn1 + [H], 3.699
C-S: [SH] + [c]1ccc(-c2ccccc2)cn1, 3.701
C-H: Sc1ccc(-c2ccccc2)[c]n1 + [H], 4.651
C-H: Sc1c[c]c(-c2ccccc2)cn1 + [H], 4.867
C-H: Sc1ccc(-c2[c]cccc2)cn1 + [H], 4.882
C-H: Sc1ccc(-c2c[c]ccc2)cn1 + [H], 4.887
C-H: Sc1ccc(-c2cc[c]cc2)cn1 + [H], 4.904
C-H: Sc1[c]cc(-c2ccccc2)cn1 + [H], 4.916
C-C: Sc1cc[c]cn1 + [c]1ccccc1, 5.174

Sc1ccc(C2CC2)cn1

S-H: [S]c1ccc(C2CC2)cn1 + [H], 3.673
C-S: [SH] + [c]1ccc(C2CC2)cn1, 3.692
C-H: Sc1ccc([C]2CC2)cn1 + [H], 4.222
C-H: Sc1ccc(C2CC2)[c]n1 + [H], 4.673
C-H: Sc1ccc(C2[CH]C2)cn1 + [H], 4.727
C-H: Sc1c[c]c(C2CC2)cn1 + [H], 4.843
C-H: Sc1[c]cc(C2CC2)cn1 + [H], 4.911
C-C: Sc1cc[c]cn1 + [CH]1CC1, 4.946

Sc1ccc(Cc2ccccc2)cn1

C-H: Sc1ccc([CH]c2ccccc2)cn1 + [H], 3.587
C-S: [SH] + [c]1ccc(Cc2ccccc2)cn1, 3.691
S-H: [S]c1ccc(Cc2ccccc2)cn1 + [H], 3.709
C-C: [CH2]c1ccc(S)nc1 + [c]1ccccc1, 3.915
C-C: Sc1cc[c]cn1 + [CH2]c1ccccc1, 4.002
C-H: Sc1ccc(Cc2ccccc2)[c]n1 + [H], 4.667
C-H: Sc1c[c]c(Cc2ccccc2)cn1 + [H], 4.883
C-H: Sc1ccc(Cc2c[c]ccc2)cn1 + [H], 4.883
C-H: Sc1ccc(Cc2[c]cccc2)cn1 + [H], 4.884
C-H: Sc1ccc(Cc2cc[c]cc2)cn1 + [H], 4.900
C-H: Sc1[c]cc(Cc2ccccc2)cn1 + [H], 4.914

Sc1ccc(Cl)nc1

S-H: [S]c1ccc(Cl)nc1 + [H], 3.488
C-S: [SH] + Clc1cc[c]cn1, 3.833
C-Cl: Sc1cc[c]nc1 + [Cl], 4.041
C-H: Sc1[c]nc(Cl)cc1 + [H], 4.688
C-H: Sc1[c]cc(Cl)nc1 + [H], 4.902
C-H: Sc1c[c]c(Cl)nc1 + [H], 4.964

c1ccc(-c2ccc(-c3ccccc3)nc2)cc1

C-H: [c]1nc(-c2ccccc2)ccc1-c1ccccc1 + [H], 4.603
C-H: [c]1ccccc1-c1ccc(-c2ccccc2)cn1 + [H], 4.826
C-H: [c]1cc(-c2ccccc2)cnc1-c1ccccc1 + [H], 4.834
C-H: [c]1cc(-c2ccccc2)ncc1-c1ccccc1 + [H], 4.854
C-H: [c]1ccccc1-c1ccc(-c2ccccc2)nc1 + [H], 4.879
C-H: [c]1cccc(-c2ccc(-c3ccccc3)cn2)c1 + [H], 4.884
C-H: [c]1cccc(-c2ccc(-c3ccccc3)nc2)c1 + [H], 4.884
C-H: [c]1ccc(-c2ccc(-c3ccccc3)cn2)cc1 + [H], 4.892
C-H: [c]1ccc(-c2ccc(-c3ccccc3)nc2)cc1 + [H], 4.900
C-C: [c]1ccc(-c2ccccc2)cn1 + [c]1ccccc1, 4.973
C-C: [c]1ccccc1 + [c]1ccc(-c2ccccc2)nc1, 5.165

c1ccc(-c2ccc(C3CC3)cn2)cc1

C-H: c1ccc(-c2ccc([C]3CC3)cn2)cc1 + [H], 4.203
C-H: [c]1nc(-c2ccccc2)ccc1C1CC1 + [H], 4.627
C-H: [CH]1CC1c1ccc(-c2ccccc2)nc1 + [H], 4.697
C-H: [c]1ccccc1-c1ccc(C2CC2)cn1 + [H], 4.825
C-H: [c]1cc(C2CC2)cnc1-c1ccccc1 + [H], 4.829
C-H: [c]1cc(-c2ccccc2)ncc1C1CC1 + [H], 4.832
C-H: [c]1cccc(-c2ccc(C3CC3)cn2)c1 + [H], 4.883
C-H: [c]1ccc(-c2ccc(C3CC3)cn2)cc1 + [H], 4.894
C-C: [c]1ccc(-c2ccccc2)nc1 + [CH]1CC1, 4.938
C-C: [c]1ccccc1 + [c]1ccc(C2CC2)cn1, 4.965

c1ccc(-c2ccc(C3CC3)nc2)cc1

C-H: c1ccc(-c2ccc([C]3CC3)nc2)cc1 + [H], 4.286
C-H: [c]1nc(C2CC2)ccc1-c1ccccc1 + [H], 4.533
C-H: [CH]1CC1c1ccc(-c2ccccc2)cn1 + [H], 4.697
C-C: [c]1ccc(-c2ccccc2)cn1 + [CH]1CC1, 4.749
C-H: [c]1cc(C2CC2)ncc1-c1ccccc1 + [H], 4.776
C-H: [c]1ccccc1-c1ccc(C2CC2)nc1 + [H], 4.803
C-H: [c]1cc(-c2ccccc2)cnc1C1CC1 + [H], 4.851
C-H: [c]1cccc(-c2ccc(C3CC3)nc2)c1 + [H], 4.885
C-H: [c]1ccc(-c2ccc(C3CC3)nc2)cc1 + [H], 4.899
C-C: [c]1ccccc1 + [c]1ccc(C2CC2)nc1, 5.084

c1ccc(Cc2ccc(C3CC3)cn2)cc1

C-H: [CH](c1ccccc1)c1ccc(C2CC2)cn1 + [H], 3.584
C-C: [CH2]c1ccccc1 + [c]1ccc(C2CC2)cn1, 3.793
C-C: [c]1ccccc1 + [CH2]c1ccc(C2CC2)cn1, 3.960
C-H: c1ccc(Cc2ccc([C]3CC3)cn2)cc1 + [H], 4.239
C-H: [c]1nc(Cc2ccccc2)ccc1C1CC1 + [H], 4.608
C-H: [CH]1CC1c1ccc(Cc2ccccc2)nc1 + [H], 4.726
C-H: [c]1cc(Cc2ccccc2)ncc1C1CC1 + [H], 4.827
C-H: [c]1cccc(Cc2ccc(C3CC3)cn2)c1 + [H], 4.875
C-H: [c]1ccccc1Cc1ccc(C2CC2)cn1 + [H], 4.878
C-H: [c]1cc(C2CC2)cnc1Cc1ccccc1 + [H], 4.880
C-H: [c]1ccc(Cc2ccc(C3CC3)cn2)cc1 + [H], 4.893
C-C: [c]1ccc(Cc2ccccc2)nc1 + [CH]1CC1, 4.922